Calculated positions (nm) and forces (kJ/mol/nm, ±9), distorted molecules. Atoms in the order of the SMILES, hydrogens last

**CCCC(=O)/N=C/F**

Energy above the relaxed shape: 271.9 kJ/mol

atom x y z Fx Fy Fz
C1 0.0355 -0.2179 -0.0249 -2860 5366 5372
C2 0.1288 -0.1091 0.0244 -2440 335 -2063
C3 0.0550 0.0130 0.0799 5749 2710 -4040
C4 0.0187 0.1204 -0.0214 -4581 -4059 -3759
O5 0.0142 0.0954 -0.1456 1980 880 2276
N6 -0.0757 0.2127 0.0220 1831 1107 1103
C7 -0.1807 0.2234 -0.0404 -64 4790 3698
F8 -0.2595 0.3345 -0.0065 708 -1478 -476
H9 0.0668 -0.3024 -0.0530 3244 -6236 -1591
H10 -0.0192 -0.1844 -0.1023 -2158 1363 -2478
H11 -0.0329 -0.2318 0.0654 378 -298 -1319
H12 0.1696 -0.1497 0.1064 2404 -1207 2600
H13 0.1951 -0.0856 -0.0551 933 551 -212
H14 -0.0125 -0.0055 0.1490 -3280 -581 2967
H15 0.1370 0.0746 0.1206 8 -476 1201
H16 -0.2311 0.1710 -0.1062 -1850 -2765 -3277

**CS(=O)(=O)[C@H]1CC[C@H]1CCl**

Energy above the relaxed shape: 117.2 kJ/mol

atom x y z Fx Fy Fz
C1 -0.0912 0.2204 -0.0837 1291 -591 1402
S2 0.0246 0.0964 -0.1256 -1794 -603 -1857
O3 0.0191 0.0832 -0.2700 289 205 879
O4 0.1464 0.1225 -0.0597 1624 386 661
C5 -0.0422 -0.0520 -0.0631 -1518 -1356 2597
C6 0.0475 -0.1710 -0.0881 2000 -756 -2844
C7 0.1129 -0.1690 0.0530 -4028 -127 -234
C8 -0.0240 -0.0866 0.0997 3043 545 -3438
C9 -0.0026 0.0220 0.1953 2239 327 2181
Cl10 -0.1572 0.0899 0.2510 -103 455 -102
H11 -0.0957 0.2392 0.0219 -323 -516 567
H12 -0.0469 0.3066 -0.1194 789 1793 -1218
H13 -0.1813 0.2013 -0.1301 -1850 -359 -756
H14 -0.1481 -0.0678 -0.0905 600 565 -312
H15 -0.0085 -0.2640 -0.1122 220 692 330
H16 0.1170 -0.1516 -0.1847 -1178 -614 2220
H17 0.1974 -0.1111 0.0490 1819 1445 337
H18 0.1254 -0.2600 0.1090 186 -391 -119
H19 -0.0988 -0.1575 0.1205 -894 -606 589
H20 0.0755 0.1008 0.1608 -1750 -1107 365
H21 0.0444 -0.0231 0.2902 -658 612 -1249

**c1ccc(-c2cccc(C3CC3)c2)cc1**

Energy above the relaxed shape: 673.4 kJ/mol

atom x y z Fx Fy Fz
C1 0.0288 0.0698 -0.4374 -2614 -3292 1456
C2 0.1177 0.0930 -0.3445 5022 4100 1391
C3 0.1111 0.0487 -0.2134 2020 3166 372
C4 -0.0025 -0.0087 -0.1886 -551 -5838 7412
C5 -0.0089 -0.0765 -0.0276 -1581 -768 -5192
C6 -0.0506 -0.2216 -0.0102 1557 3161 -4421
C7 -0.0668 -0.2642 0.1096 126 4230 5046
C8 -0.0563 -0.1669 0.2286 -1907 -9068 -2262
C9 -0.0204 -0.0522 0.2021 3485 10749 -378
C10 0.0122 0.0489 0.3079 -2524 -648 6250
C11 -0.0456 0.1945 0.3246 4053 -3294 -11774
C12 0.1103 0.1578 0.3104 -2243 764 3368
C13 0.0047 0.0082 0.0729 -634 -1187 656
C14 -0.0741 -0.0771 -0.2818 -2366 -19 2091
C15 -0.0717 -0.0282 -0.4014 426 1756 -7168
H16 0.0453 0.1037 -0.5303 -39 1184 -3114
H17 0.1987 0.1735 -0.3586 -967 -1432 -378
H18 0.1733 0.0892 -0.1299 -244 -544 -1093
H19 -0.0576 -0.2875 -0.0989 76 585 590
H20 -0.0878 -0.3556 0.1370 -1090 -4558 864
H21 -0.0698 -0.2070 0.3246 -138 -247 1074
H22 0.0010 0.0072 0.4241 309 379 -3000
H23 -0.0887 0.2448 0.2059 1206 -1541 3600
H24 -0.0864 0.2426 0.3939 -2911 3048 6007
H25 0.1503 0.1696 0.2175 1548 1151 -1919
H26 0.1607 0.1806 0.4091 26 -593 -1721
H27 0.0192 0.1143 0.0533 123 -260 449
H28 -0.1582 -0.1321 -0.2513 -626 -1140 376
H29 -0.1349 -0.0615 -0.4893 459 158 1422

**CC(C)CCCN=[N+]=[N-]**

Energy above the relaxed shape: 592.9 kJ/mol

atom x y z Fx Fy Fz
C1 -0.1290 -0.1863 0.1293 -5863 11832 -2559
C2 -0.0172 -0.1137 0.0715 -1214 769 -1877
C3 0.0726 -0.1295 0.1778 9578 3348 3505
C4 -0.0460 0.0337 0.0181 1982 -5290 -7085
C5 0.0766 0.1005 -0.0650 3887 -5752 5476
C6 0.0565 0.2349 -0.1100 -1025 -1056 -3602
N7 -0.0486 0.2008 -0.2225 -788 1522 857
N8 -0.0195 0.1254 -0.3128 1359 902 -1221
N9 0.0090 0.0746 -0.4117 -450 -527 694
H10 -0.2078 -0.1760 0.0553 -713 -254 -439
H11 -0.1237 -0.2738 0.1408 1692 -11943 1903
H12 -0.1818 -0.1386 0.2114 605 110 617
H13 0.0029 -0.1727 -0.0173 886 36 -165
H14 0.1947 -0.0982 0.1358 -2768 -187 966
H15 0.1174 -0.2201 0.2224 -1596 -391 -526
H16 0.0679 -0.0530 0.2719 -490 -1599 -2255
H17 -0.0807 0.0928 0.0838 -2081 4237 4894
H18 -0.1311 0.0191 -0.0599 1187 209 1247
H19 0.1322 0.0115 -0.1434 -1868 2938 1876
H20 0.1711 0.0967 0.0339 -2294 389 -2789
H21 0.1473 0.2695 -0.1600 -271 621 251
H22 0.0027 0.3036 -0.0469 244 85 233

**C=C[C@H](CN)N/C=C\SC**

Energy above the relaxed shape: 52.5 kJ/mol

atom x y z Fx Fy Fz
C1 0.1189 -0.2436 0.0461 10 -47 22
C2 0.1957 -0.1357 0.0323 4 44 -15
C3 0.1460 0.0020 -0.0029 -13 12 3
C4 0.1838 0.1024 0.1052 22 -9 22
N5 0.1568 0.2376 0.0582 -31 -12 -13
N6 0.0026 0.0092 -0.0252 45 0 -8
C7 -0.0488 -0.0345 -0.1451 -38 -14 -25
C8 -0.1734 -0.0820 -0.1634 72 -100 -33
S9 -0.2837 -0.1034 -0.0284 -342 726 -292
C10 -0.3433 0.0720 -0.0109 4394 -2438 7360
H11 0.1620 -0.3391 0.0727 -9 21 -7
H12 0.0120 -0.2399 0.0305 -11 -4 -7
H13 0.3028 -0.1438 0.0477 10 -5 3
H14 0.1943 0.0352 -0.0953 -5 -8 4
H15 0.1301 0.0749 0.1971 2 8 -10
H16 0.2904 0.0932 0.1263 -8 -3 -2
H17 0.0589 0.2448 0.0334 26 5 4
H18 0.1744 0.3051 0.1313 1 3 2
H19 -0.0531 -0.0215 0.0538 -15 -3 16
H20 0.0180 -0.0237 -0.2298 -10 7 8
H21 -0.2071 -0.1083 -0.2625 22 2 1
H22 -0.4008 0.0672 0.0873 249 224 -1419
H23 -0.3925 0.1043 -0.0862 -3160 2029 -4822
H24 -0.2506 0.1317 0.0175 -1216 -437 -794

**NC(=O)[C@H](O)[C@H](O)CC1CC1**

Energy above the relaxed shape: 32.7 kJ/mol

atom x y z Fx Fy Fz
N1 -0.0810 -0.2879 -0.1700 11 -40 -22
C2 -0.1300 -0.1715 -0.2161 -17 28 -10
O3 -0.1723 -0.1556 -0.3297 3 -2 4
C4 -0.1368 -0.0547 -0.1172 20 -15 -17
O5 -0.1835 0.0577 -0.1863 -9 0 -16
C6 -0.0025 -0.0221 -0.0522 -73 -21 -25
O7 0.0331 -0.1344 0.0285 -2 8 -19
C8 -0.0112 0.1043 0.0315 19 -303 -127
C9 0.1196 0.1369 0.0987 -571 -769 -979
C10 0.1522 0.0784 0.2345 -304 -1308 289
C11 0.1125 0.2176 0.2188 4337 3596 590
H12 -0.0698 -0.3629 -0.2358 -4 13 11
H13 -0.0305 -0.2885 -0.0830 5 7 14
H14 -0.2062 -0.0827 -0.0370 -4 -3 8
H15 -0.2056 0.0244 -0.2748 3 6 16
H16 0.0721 -0.0082 -0.1313 9 1 -9
H17 0.1010 -0.1048 0.0897 -4 10 24
H18 -0.0422 0.1861 -0.0333 12 30 1
H19 -0.0891 0.0909 0.1073 22 4 -13
H20 0.2037 0.1488 0.0315 -25 180 88
H21 0.0771 0.0165 0.2817 65 -263 -118
H22 0.2543 0.0507 0.2557 -12 188 90
H23 0.2017 0.2949 0.2314 -1919 -1536 -220
H24 0.0251 0.2588 0.2567 -1558 189 441